Proton affinities, calculated (isolated molecules, 298.15 K, ±0.6 kcal/mol)

**CC(C)c1cc(Br)cc(N(C)C)c1**

{"ion_formed": "CC(C)c1cc(Br)cc([NH+](C)C)c1", "atom": "N", "proton_affinity_kcal_per_mol": 223.6}

**CC(C)c1cc(C#N)cc(C=O)c1**

{"ion_formed": "CC(C)c1cc(C#N)cc(C=[OH+])c1", "atom": "O", "proton_affinity_kcal_per_mol": 193.3}
{"ion_formed": "CC(C)c1cc(C#[NH+])cc(C=O)c1", "atom": "N", "proton_affinity_kcal_per_mol": 193.1}